# Conformers, calculated (gas phase, atoms numbered as in the SMILES, hydrogens last, machine-learned potential, ±0.4 kJ/mol)

## CN(C)[C@H]1C[C@H]([N+](=O)[O-])CO1

conformer: shape, ΔE (kJ/mol)
1: C1-N2-C4-C5 167°; C5-C6-N7-O8 -10°, 0.00
2: C1-N2-C4-C5 67°; C5-C6-N7-O8 175°, 3.13
3: C1-N2-C4-C5 -61°; C5-C6-N7-O8 130°, 3.21
4: C1-N2-C4-C5 70°; C5-C6-N7-O8 -56°, 4.51

## C[Si](C)(C)/C=C\C(=O)CC(N)=O

1: C1-Si2-C5-C6 65°; C5-C6-C7-O8 -2°; C6-C7-C9-C10 -149°; C7-C9-C10-N11 -39°; C9-C10-N11-H26 174°; hydrogen bond N11-H···O8 1.99 Å, 0.00
2: C1-Si2-C5-C6 -60°; C5-C6-C7-O8 -5°; C6-C7-C9-C10 -143°; C7-C9-C10-N11 -42°; C9-C10-N11-H26 174°; hydrogen bond N11-H···O8 2.00 Å, 0.17

## O=C/N=C/C=C\B(O)O

1: O1-C2-N3-C4 54°; N3-C4-C5-C6 -178°; C5-C6-B7-O8 -178°; C6-B7-O8-H14 0°; C6-B7-O9-H15 -180°, 0.00
2: O1-C2-N3-C4 51°; N3-C4-C5-C6 -179°; C5-C6-B7-O8 -174°; C6-B7-O8-H14 -180°; C6-B7-O9-H15 -179°, 8.93
3: O1-C2-N3-C4 177°; N3-C4-C5-C6 178°; C5-C6-B7-O8 -49°; C6-B7-O8-H14 -5°; C6-B7-O9-H15 178°, 11.38
4: O1-C2-N3-C4 -179°; N3-C4-C5-C6 -1°; C5-C6-B7-O8 -94°; C6-B7-O8-H14 178°; C6-B7-O9-H15 -179°, 21.30
5: O1-C2-N3-C4 41°; N3-C4-C5-C6 -5°; C5-C6-B7-O8 99°; C6-B7-O8-H14 178°; C6-B7-O9-H15 -178°, 22.90